Calculated conformers (isolated molecules, atoms numbered as in the SMILES, hydrogens last, machine-learned potential, ±0.004 eV)

N#C/C=C(/O)CB(O)O

conformer: shape | energy above the lowest (eV)
- 1: C3-C4-O5-H11 162°; C3-C4-C6-B7 -129°; C4-C6-B7-O8 -48°; C6-B7-O8-H14 180°; C6-B7-O9-H15 -4°; hydrogen bond O5-H···O8 1.95 Å | 0.000
- 2: C3-C4-O5-H11 -177°; C3-C4-C6-B7 83°; C4-C6-B7-O8 97°; C6-B7-O8-H14 -178°; C6-B7-O9-H15 2°; hydrogen bond O9-H···N1 2.29 Å | 0.007
- 3: C3-C4-O5-H11 -2°; C3-C4-C6-B7 -122°; C4-C6-B7-O8 153°; C6-B7-O8-H14 177°; C6-B7-O9-H15 0° | 0.032

N#C/C=C(\O)CB(O)O

- 1: C3-C4-O5-H11 1°; C3-C4-C6-B7 121°; C4-C6-B7-O8 -150°; C6-B7-O8-H14 -177°; C6-B7-O9-H15 -1° | 0.000
- 2: C3-C4-O5-H11 -1°; C3-C4-C6-B7 -119°; C4-C6-B7-O8 150°; C6-B7-O8-H14 -2°; C6-B7-O9-H15 1° | 0.132
- 3: C3-C4-O5-H11 -1°; C3-C4-C6-B7 -95°; C4-C6-B7-O8 -153°; C6-B7-O8-H14 4°; C6-B7-O9-H15 -3° | 0.187
- 4: C3-C4-O5-H11 1°; C3-C4-C6-B7 -110°; C4-C6-B7-O8 28°; C6-B7-O8-H14 180°; C6-B7-O9-H15 -177° | 0.212

N#C/C=C(/O)CBr

- 1: C3-C4-O5-H9 162°; C3-C4-C6-Br7 -132° | 0.000
- 2: C3-C4-O5-H9 3°; C3-C4-C6-Br7 -107° | 0.056

N#C/C=C(/O)CC(F)F

- 1: C3-C4-O5-H11 168°; C3-C4-C6-C7 -117°; C4-C6-C7-F8 -62° | 0.000
- 2: C3-C4-O5-H11 2°; C3-C4-C6-C7 -120°; C4-C6-C7-F8 -179° | 0.040
- 3: C3-C4-O5-H11 2°; C3-C4-C6-C7 -79°; C4-C6-C7-F8 -59° | 0.052
- 4: C3-C4-O5-H11 -169°; C3-C4-C6-C7 -107°; C4-C6-C7-F8 -174° | 0.155

N#C/C=C(/O)CCC#N

- 1: C3-C4-O5-H11 170°; C3-C4-C6-C7 -111°; C4-C6-C7-C8 -66° | 0.000
- 2: C3-C4-O5-H11 2°; C3-C4-C6-C7 -124°; C4-C6-C7-C8 58° | 0.018
- 3: C3-C4-O5-H11 1°; C3-C4-C6-C7 -113°; C4-C6-C7-C8 -177° | 0.024
- 4: C3-C4-O5-H11 -172°; C3-C4-C6-C7 -97°; C4-C6-C7-C8 -173° | 0.101
- 5: C3-C4-O5-H11 0°; C3-C4-C6-C7 0°; C4-C6-C7-C8 -179° | 0.117

N#C/C=C(/O)CCCl

- 1: C3-C4-O5-H10 169°; C3-C4-C6-C7 -116°; C4-C6-C7-Cl8 -71° | 0.000
- 2: C3-C4-O5-H10 3°; C3-C4-C6-C7 -123°; C4-C6-C7-Cl8 62° | 0.033
- 3: C3-C4-O5-H10 0°; C3-C4-C6-C7 -112°; C4-C6-C7-Cl8 -178° | 0.054
- 4: C3-C4-O5-H10 2°; C3-C4-C6-C7 -73°; C4-C6-C7-Cl8 -61° | 0.066
- 5: C3-C4-O5-H10 -173°; C3-C4-C6-C7 -98°; C4-C6-C7-Cl8 -174° | 0.110